Computed bond strengths (gas phase, 298.15 K, some bonds left out, machine-learned potential, ±0.5 kcal/mol)

CCN(c1ncon1)C(Br)CCO

bond: radicals formed | bond dissociation enthalpy (kcal/mol)
C-C: methyl radical, [CH3] + [CH2]N(c1ncon1)C(Br)CCO | 84.4
C-N: ethyl radical, [CH2]C + OCCC(Br)[N]c1ncon1 | 82.1
C-N: CC[N]C(Br)CCO + [c]1ncon1 | 108.0
C-N: CC[N]c1ncon1 + OCC[CH]Br | 82.0
C-Br: CCN([CH]CCO)c1ncon1 + bromine atom, [Br] | 67.8
C-C: CCN([CH]Br)c1ncon1 + [CH2]CO | 87.6
C-O: [CH2]CC(Br)N(CC)c1ncon1 + hydroxyl radical, [OH] | 94.6
C-H: [CH2]CN(c1ncon1)C(Br)CCO + hydrogen atom, [H] | 102.8
C-H: C[CH]N(c1ncon1)C(Br)CCO + hydrogen atom, [H] | 95.7
C-H: CCN(c1n[c]on1)C(Br)CCO + hydrogen atom, [H] | 118.9
C-H: CCN([C](Br)CCO)c1ncon1 + hydrogen atom, [H] | 97.2
C-H: CCN(c1ncon1)C(Br)C[CH]O + hydrogen atom, [H] | 95.9
O-H: CCN(c1ncon1)C(Br)CC[O] + hydrogen atom, [H] | 105.5

CCCC(C)C(C)C

C-C: methyl radical, [CH3] + [CH2]CC(C)C(C)C | 89.1
C-C: ethyl radical, [CH2]C + [CH2]C(C)C(C)C | 87.6
C-C: [CH2]CC + C[CH]C(C)C | 85.9
C-C: CCC[CH]C(C)C + methyl radical, [CH3] | 86.7
C-C: C[CH]CCC + isopropyl radical, C[CH]C | 84.1
C-C: C[CH]C(C)CCC + methyl radical, [CH3] | 86.6
C-H: [CH2]CCC(C)C(C)C + hydrogen atom, [H] | 101.3
C-H: C[CH]CC(C)C(C)C + hydrogen atom, [H] | 98.2
C-H: CC[CH]C(C)C(C)C + hydrogen atom, [H] | 98.1
C-H: CCC[C](C)C(C)C + hydrogen atom, [H] | 96.5
C-H: [CH2]C(CCC)C(C)C + hydrogen atom, [H] | 100.7
C-H: CCCC(C)[C](C)C + hydrogen atom, [H] | 95.6
C-H: [CH2]C(C)C(C)CCC + hydrogen atom, [H] | 101.1

O=C(O)C1CCOC1=O

C-O: O=[C]C1CCOC1=O + hydroxyl radical, [OH] | 111.4
C-C: O=[C]O + O=C1[CH]CCO1 | 86.2
O-H: [O]C(=O)C1CCOC1=O + hydrogen atom, [H] | 112.6
C-H: O=C(O)[C]1CCOC1=O + hydrogen atom, [H] | 89.8
C-H: O=C(O)C1[CH]COC1=O + hydrogen atom, [H] | 100.1
C-H: O=C(O)C1C[CH]OC1=O + hydrogen atom, [H] | 98.3

CSn1ccc(=O)cc1

C-S: methyl radical, [CH3] + O=c1ccn([S])cc1 | 63.2
N-S: C[S] + O=C1C=C[N]C=C1 | 53.8
C-H: [CH2]Sn1ccc(=O)cc1 + hydrogen atom, [H] | 96.0
C-H: CSn1[c]cc(=O)cc1 + hydrogen atom, [H] | 112.4
C-H: CSn1c[c]c(=O)cc1 + hydrogen atom, [H] | 115.5